Conformers (computed, gas phase, atoms numbered as in the SMILES, hydrogens last, ±0.4 kJ/mol)

C#C[C@H](Sc1nccs1)c1cccnn1

| conformer | shape | ΔE (kJ/mol) |
| --- | --- | --- |
| 1 | C2-C3-S4-C5 -175°; C3-S4-C5-N6 92°; C2-C3-C10-C11 46° | 0.0 |
| 2 | C2-C3-S4-C5 176°; C3-S4-C5-N6 -71°; C2-C3-C10-C11 44° | 0.0 |
| 3 | C2-C3-S4-C5 -46°; C3-S4-C5-N6 -72°; C2-C3-C10-C11 33° | 2.6 |
| 4 | C2-C3-S4-C5 -80°; C3-S4-C5-N6 72°; C2-C3-C10-C11 32° | 3.7 |
| 5 | C2-C3-S4-C5 -60°; C3-S4-C5-N6 -9°; C2-C3-C10-C11 23° | 4.9 |

N[C@H]1CCCCN1C(=O)N[C@H]1CC[C@H](O)C1

| conformer | shape | ΔE (kJ/mol) |
| --- | --- | --- |
| 1 | H17-N1-C2-C3 -63°; C6-N7-C8-O9 -9°; N7-C8-N10-C11 170°; C8-N10-C11-C12 -52°; C13-C14-O15-H35 -175° | 0.0 |
| 2 | H17-N1-C2-C3 55°; C6-N7-C8-O9 5°; N7-C8-N10-C11 -171°; C8-N10-C11-C12 167°; C13-C14-O15-H35 -165°; hydrogen bond N10-H···N1 2.09 Å | 3.6 |
| 3 | H17-N1-C2-C3 53°; C6-N7-C8-O9 -28°; N7-C8-N10-C11 -177°; C8-N10-C11-C12 166°; C13-C14-O15-H35 -72°; hydrogen bond N10-H···N1 2.23 Å | 5.0 |
| 4 | H17-N1-C2-C3 57°; C6-N7-C8-O9 5°; N7-C8-N10-C11 -174°; C8-N10-C11-C12 -69°; C13-C14-O15-H35 169°; hydrogen bond N10-H···N1 2.07 Å | 6.1 |
| 5 | H17-N1-C2-C3 57°; C6-N7-C8-O9 -3°; N7-C8-N10-C11 -174°; C8-N10-C11-C12 74°; C13-C14-O15-H35 57°; hydrogen bond N10-H···N1 2.14 Å | 7.5 |

N[C@H]1CCCCN1C(=O)N[C@H]1CC[C@@H](O)C1

| conformer | shape | ΔE (kJ/mol) |
| --- | --- | --- |
| 1 | H17-N1-C2-C3 167°; C6-N7-C8-O9 -24°; N7-C8-N10-C11 168°; C8-N10-C11-C12 165°; C13-C14-O15-H35 64°; hydrogen bond N10-H···N1 1.93 Å | 0.0 |
| 2 | H17-N1-C2-C3 -61°; C6-N7-C8-O9 2°; N7-C8-N10-C11 -174°; C8-N10-C11-C12 168°; C13-C14-O15-H35 -64°; hydrogen bond N10-H···N1 2.12 Å | 0.2 |
| 3 | H17-N1-C2-C3 -61°; C6-N7-C8-O9 7°; N7-C8-N10-C11 -171°; C8-N10-C11-C12 74°; C13-C14-O15-H35 -176°; hydrogen bond N10-H···N1 2.07 Å | 2.9 |
| 4 | H17-N1-C2-C3 -57°; C6-N7-C8-O9 21°; N7-C8-N10-C11 -172°; C8-N10-C11-C12 74°; C13-C14-O15-H35 -175°; hydrogen bond N10-H···N1 1.89 Å | 3.5 |
| 5 | H17-N1-C2-C3 -178°; C6-N7-C8-O9 -6°; N7-C8-N10-C11 163°; C8-N10-C11-C12 163°; C13-C14-O15-H35 -63°; hydrogen bond N10-H···O15 2.27 Å | 4.7 |

N[C@H]1CCCCN1C(=O)N[C@@H]1CC[C@@H](O)C1

| conformer | shape | ΔE (kJ/mol) |
| --- | --- | --- |
| 1 | H17-N1-C2-C3 178°; C6-N7-C8-O9 -8°; N7-C8-N10-C11 170°; C8-N10-C11-C12 -171°; C13-C14-O15-H35 170° | 0.0 |
| 2 | H17-N1-C2-C3 167°; C6-N7-C8-O9 -21°; N7-C8-N10-C11 173°; C8-N10-C11-C12 -164°; C13-C14-O15-H35 69°; hydrogen bond N10-H···N1 1.93 Å | 3.1 |
| 3 | H17-N1-C2-C3 -61°; C6-N7-C8-O9 1°; N7-C8-N10-C11 -170°; C8-N10-C11-C12 -76°; C13-C14-O15-H35 -57°; hydrogen bond N10-H···N1 2.12 Å | 5.3 |
| 4 | H17-N1-C2-C3 55°; C6-N7-C8-O9 -153°; N7-C8-N10-C11 171°; C8-N10-C11-C12 -172°; C13-C14-O15-H35 175° | 6.1 |
| 5 | H17-N1-C2-C3 -62°; C6-N7-C8-O9 7°; N7-C8-N10-C11 -171°; C8-N10-C11-C12 -171°; C13-C14-O15-H35 179°; hydrogen bond N10-H···N1 2.07 Å | 7.3 |

N[C@H]1CCC[C@H](CO)N1

| conformer | shape | ΔE (kJ/mol) |
| --- | --- | --- |
| 1 | H10-N1-C2-C3 56°; C5-C6-C7-O8 -175°; C6-C7-O8-H22 31°; N1 on C2 equatorial; C7 on C6 axial; hydrogen bond O8-H···N9 2.11 Å | 0.0 |
| 2 | H10-N1-C2-C3 52°; C5-C6-C7-O8 -63°; C6-C7-O8-H22 -38°; N1 on C2 axial; C7 on C6 equatorial; hydrogen bond O8-H···N9 2.24 Å | 1.2 |
| 3 | H10-N1-C2-C3 56°; C5-C6-C7-O8 179°; C6-C7-O8-H22 -69°; N1 on C2 axial; C7 on C6 equatorial | 4.0 |
| 4 | H10-N1-C2-C3 59°; C5-C6-C7-O8 178°; C6-C7-O8-H22 172°; N1 on C2 axial; C7 on C6 equatorial | 4.2 |
| 5 | H10-N1-C2-C3 179°; C5-C6-C7-O8 -63°; C6-C7-O8-H22 -171°; N1 on C2 axial; C7 on C6 equatorial | 6.8 |

N[C@H]1CCC[C@@H](CO)N1

| conformer | shape | ΔE (kJ/mol) |
| --- | --- | --- |
| 1 | H10-N1-C2-C3 -54°; C5-C6-C7-O8 63°; C6-C7-O8-H22 40°; N1 on C2 equatorial; C7 on C6 equatorial; hydrogen bond O8-H···N9 2.25 Å | 0.0 |
| 2 | H10-N1-C2-C3 174°; C5-C6-C7-O8 -177°; C6-C7-O8-H22 -171°; N1 on C2 equatorial; C7 on C6 equatorial | 2.4 |
| 3 | H10-N1-C2-C3 173°; C5-C6-C7-O8 177°; C6-C7-O8-H22 -91°; N1 on C2 equatorial; C7 on C6 equatorial | 5.0 |
| 4 | H10-N1-C2-C3 -55°; C5-C6-C7-O8 178°; C6-C7-O8-H22 -87°; N1 on C2 equatorial; C7 on C6 equatorial | 5.2 |
| 5 | H10-N1-C2-C3 -69°; C5-C6-C7-O8 -65°; C6-C7-O8-H22 72°; N1 on C2 equatorial; C7 on C6 equatorial | 9.5 |